**Bonds broken and formed, calculated (gas phase, 298.15 K, bond dissociation enthalpies in kcal/mol, ±0.5 kcal/mol)**

COCC(=O)SC + S → CS + COCC(=O)S
Broken: C-S in COCC(=O)SC 77.3, S-H in S 90.9
Formed: C-S in CS 74.4, S-H in COCC(=O)S 88.6
ΔH = 168.2 - 163.0 = 5.2 kcal/mol

CC(=O)OCC=NCS + S → SCS + CC(=O)OCC=N
Broken: C-N in CC(=O)OCC=NCS 68.9, S-H in S 90.9
Formed: C-S in SCS 67.4, N-H in CC(=O)OCC=N 90.7
ΔH = 159.8 - 158.1 = 1.7 kcal/mol